Effects of one substituent, computed (gas phase, 298.15 K, ±2 kJ/mol):

Bond dissociation enthalpy

| substituent | molecule | product | bond dissociation enthalpy (kJ/mol) |
| --- | --- | --- | --- |
| dihydroxyboryl | OB(O)c1nccc(Cc2ccccc2)n1 | OB(O)c1n[c]cc(Cc2ccccc2)n1 + [H] | 449.8 |
| carboxy | O=C(O)c1nccc(Cc2ccccc2)n1 | O=C(O)c1n[c]cc(Cc2ccccc2)n1 + [H] | 453.1 |
| H | c1ccc(Cc2ccncn2)cc1 | [c]1cc(Cc2ccccc2)ncn1 + [H] | 445.0 |
| nitro | O=[N+]([O-])c1nccc(Cc2ccccc2)n1 | O=[N+]([O-])c1n[c]cc(Cc2ccccc2)n1 + [H] | 455.4 |
| formyl | O=Cc1nccc(Cc2ccccc2)n1 | O=Cc1n[c]cc(Cc2ccccc2)n1 + [H] | 447.6 |
| methoxymethyl | COCc1nccc(Cc2ccccc2)n1 | COCc1n[c]cc(Cc2ccccc2)n1 + [H] | 443.8 |
| methylsulfonyl | CS(=O)(=O)c1nccc(Cc2ccccc2)n1 | CS(=O)(=O)c1n[c]cc(Cc2ccccc2)n1 + [H] | 452.4 |
| ethyl | CCc1nccc(Cc2ccccc2)n1 | CCc1n[c]cc(Cc2ccccc2)n1 + [H] | 444.3 |

Deprotonation enthalpy

| substituent | molecule | product | deprotonation enthalpy (kJ/mol) |
| --- | --- | --- | --- |
| nitro | O=C(NC[N+](=O)[O-])OCCO | O=C(N[CH-][N+](=O)[O-])OCCO | 1432.8 |
| acetyl | CC(=O)CNC(=O)OCCO | CC(=O)[CH-]NC(=O)OCCO | 1461.3 |
| methoxycarbonyl | COC(=O)CNC(=O)OCCO | COC(=O)[CH-]NC(=O)OCCO | 1488.2 |
| formyl | O=CCNC(=O)OCCO | O=C[CH-]NC(=O)OCCO | 1449.4 |
| cyano | N#CCNC(=O)OCCO | N#C[CH-]NC(=O)OCCO | 1498.2 |
| carboxy | O=C(O)CNC(=O)OCCO | O=C(O)[CH-]NC(=O)OCCO | 1477.3 |
| carbamoyl | NC(=O)CNC(=O)OCCO | NC(=O)[CH-]NC(=O)OCCO | 1501.8 |
| methylsulfonyl | CS(=O)(=O)CNC(=O)OCCO | CS(=O)(=O)[CH-]NC(=O)OCCO | 1495.0 |

Proton affinity

| substituent | molecule | product | proton affinity (kJ/mol) |
| --- | --- | --- | --- |
| acetoxy | CC(=O)ON1CCC(O)CC1 | CC(=O)O[NH+]1CCC(O)CC1 | 947.8 |
| trifluoromethyl | OC1CCN(C(F)(F)F)CC1 | OC1CC[NH+](C(F)(F)F)CC1 | 873.6 |
| dimethylamino | CN(C)N1CCC(O)CC1 | CN(C)[NH+]1CCC(O)CC1 | 969.2 |
| mercapto | OC1CCN(S)CC1 | OC1CC[NH+](S)CC1 | 913.5 |
| bromo | OC1CCN(Br)CC1 | OC1CC[NH+](Br)CC1 | 912.5 |
| aminomethyl | NCN1CCC(O)CC1 | NC[NH+]1CCC(O)CC1 | 987.6 |
| tert-butyl | CC(C)(C)N1CCC(O)CC1 | CC(C)(C)[NH+]1CCC(O)CC1 | 998.1 |
| vinyl | C=CN1CCC(O)CC1 | C=C[NH+]1CCC(O)CC1 | 942.7 |